## Reaction enthalpies from bond strengths (computed, isolated molecules, 298.15 K, bond dissociation enthalpies in kcal/mol, machine-learned potential, ±0.6 kcal/mol)

CC(=O)NCC(=O)Nc1cccc(C)c1 + hydrogen peroxide (OO) → water (O) + CC(=O)NCC(=O)Nc1cccc(CO)c1; broken H-C in CC(=O)NCC(=O)Nc1cccc(C)c1 89.7, O-O in hydrogen peroxide (OO) 50.1; formed H-O in water (O) 118.6, C-O in CC(=O)NCC(=O)Nc1cccc(CO)c1 81.6; ΔH 139.8 - 200.2 = -60.4 kcal/mol

CC(=O)NCC(=O)Nc1cccc(CN)c1 + hydrogen sulfide (S) → NCS + CC(=O)NCC(=O)Nc1ccccc1; broken C-C in CC(=O)NCC(=O)Nc1cccc(CN)c1 95.2, S-H in hydrogen sulfide (S) 90.9; formed C-S in NCS 69.1, C-H in CC(=O)NCC(=O)Nc1ccccc1 112.4; ΔH 186.1 - 181.5 = 4.6 kcal/mol